Calculated isomers (isolated molecules, 298.15 K):

C9H11NO2 (±0.5 kcal/mol)

isomer: ΔH relative to the lowest isomer listed (kcal/mol)
- CC(=O)CCC(=O)/C=C/CC#N: 0.0
- COC/C(O)=C/c1ccncc1: 8.1
- C=CC/C=C/C(=O)OCCC#N: 10.0
- C#CC/C=C/C(=O)CNC(C)=O: 25.3

C6H10FNO2 (±0.2 kcal/mol)

- CC(=O)O/C=C/N(C)CF: 0.0
- CC(=O)O/C=C\N(C)CF: 1.3

C12H12FN3O2 (±0.3 kcal/mol)

- C#C[C@H]1CC[C@H](F)[C@H](C(=O)Oc2ncncn2)C1: 0.0
- C#C[C@H]1CC[C@@H](F)[C@H](C(=O)Oc2ncncn2)C1: 0.4
- C#C[C@H]1CC[C@H](F)[C@@H](C(=O)Oc2ncncn2)C1: 0.7
- C#C[C@H]1CC[C@@H](F)[C@@H](C(=O)Oc2ncncn2)C1: 0.9

C13H15N3O4S (±0.3 kcal/mol)

- CO/N=C(/SC)c1cc([C@](O)(CO)c2ccccn2)no1: 0.0
- CO/N=C(\SC)c1cc([C@](O)(CO)c2ccccn2)no1: 1.9

C13H15N3O2 (±0.3 kcal/mol)

- C#CN1CC[C@H]([N+](=O)[O-])[C@@]1(C)Cc1ccccn1: 0.0
- C#CN1CC[C@H]([N+](=O)[O-])[C@]1(C)Cc1ccccn1: 3.0

C13H13FN2O4 (±0.3 kcal/mol)

- O=C[C@H]1CCc2c(O[C@H]3CO[C@H]4[C@@H]3O[C@@H]4F)ncnc21: 0.0
- O=C[C@H]1CCc2c(O[C@H]3CO[C@H]4[C@@H]3O[C@H]4F)ncnc21: 0.8
- O=C[C@H]1CCc2c(O[C@H]3CO[C@@H]4[C@H]3O[C@H]4F)ncnc21: 1.8
- O=C[C@H]1CCc2c(O[C@H]3CO[C@H]4[C@H]3O[C@H]4F)ncnc21: 40.4

C8H7F8NO5S (±0.3 kcal/mol)

- O=[N+]([O-])CS[C@]1(O)O[C@H](C(F)(F)F)C[C@@]1(OC(F)(F)F)C(F)F: 0.0
- O=[N+]([O-])CS[C@]1(O)O[C@@H](C(F)(F)F)C[C@@]1(OC(F)(F)F)C(F)F: 1.4
- O=[N+]([O-])CS[C@]1(O)O[C@@H](C(F)(F)F)C[C@]1(OC(F)(F)F)C(F)F: 2.4
- O=[N+]([O-])CS[C@]1(O)O[C@H](C(F)(F)F)C[C@]1(OC(F)(F)F)C(F)F: 3.2

C14H17F3 (±0.3 kcal/mol)

- CC(C)(C)c1cccc(/C=C/CC(F)(F)F)c1: 0.0
- CC(C)(C)c1cccc(/C=C\CC(F)(F)F)c1: 1.0